Reaction enthalpies from bond strengths (calculated, isolated molecules, 298.15 K, bond dissociation enthalpies in kJ/mol, from a machine-learned potential, ±2 kJ/mol):

N#CCOC(=O)CC(F)(F)F + Br -> FC(F)(F)CBr + N#CCOC=O: ΔH 46.4 kJ/mol
  broken: C-C in N#CCOC(=O)CC(F)(F)F 390.6, Br-H in Br 364.7
  formed: C-Br in FC(F)(F)CBr 288.2, C-H in N#CCOC=O 420.7

N#CCOC(=O)CCc1ccccc1 + C -> Cc1ccccc1 + CCC(=O)OCC#N: ΔH 13.8 kJ/mol
  broken: C-C in N#CCOC(=O)CCc1ccccc1 434.0, C-H in C 438.0
  formed: C-C in Cc1ccccc1 431.1, C-H in CCC(=O)OCC#N 427.1

N#CCOC(=O)COS(=O)(=O)O + C -> COS(=O)(=O)O + CC(=O)OCC#N: ΔH 10.5 kJ/mol
  broken: O-C in N#CCOC(=O)COS(=O)(=O)O 355.7, C-H in C 438.0
  formed: O-C in COS(=O)(=O)O 370.5, C-H in CC(=O)OCC#N 412.7